Computed conformers (isolated molecules, atoms numbered as in the SMILES, hydrogens last, machine-learned potential, ±0.1 kcal/mol)

Fc1ccc(C[P@H]Br)cc1:

| conformer | shape | ΔE (kcal/mol) |
| --- | --- | --- |
| 1 | C4-C5-C6-P7 -93°; C5-C6-P7-Br8 166° | 0.00 |
| 2 | C4-C5-C6-P7 -99°; C5-C6-P7-Br8 54° | 0.34 |
| 3 | C4-C5-C6-P7 -77°; C5-C6-P7-Br8 -75° | 0.53 |

S/C=C/C=C/C=C/c1ccco1:

| conformer | shape | ΔE (kcal/mol) |
| --- | --- | --- |
| 1 | H13-S1-C2-C3 0°; C2-C3-C4-C5 -180°; C4-C5-C6-C7 180°; C6-C7-C8-C9 -180° | 0.00 |
| 2 | H13-S1-C2-C3 176°; C2-C3-C4-C5 -180°; C4-C5-C6-C7 -180°; C6-C7-C8-C9 -180° | 0.29 |
| 3 | H13-S1-C2-C3 0°; C2-C3-C4-C5 180°; C4-C5-C6-C7 -180°; C6-C7-C8-C9 0° | 1.22 |
| 4 | H13-S1-C2-C3 -179°; C2-C3-C4-C5 180°; C4-C5-C6-C7 -180°; C6-C7-C8-C9 0° | 1.53 |
| 5 | H13-S1-C2-C3 4°; C2-C3-C4-C5 27°; C4-C5-C6-C7 -178°; C6-C7-C8-C9 -179° | 3.20 |

S/C=C/C=C/C=C\c1ccco1:

| conformer | shape | ΔE (kcal/mol) |
| --- | --- | --- |
| 1 | H13-S1-C2-C3 0°; C2-C3-C4-C5 -180°; C4-C5-C6-C7 -180°; C6-C7-C8-C9 180° | 0.00 |
| 2 | H13-S1-C2-C3 178°; C2-C3-C4-C5 -180°; C4-C5-C6-C7 180°; C6-C7-C8-C9 -180° | 0.32 |
| 3 | H13-S1-C2-C3 0°; C2-C3-C4-C5 179°; C4-C5-C6-C7 174°; C6-C7-C8-C9 -25° | 1.15 |
| 4 | H13-S1-C2-C3 179°; C2-C3-C4-C5 180°; C4-C5-C6-C7 -175°; C6-C7-C8-C9 24° | 1.44 |
| 5 | H13-S1-C2-C3 4°; C2-C3-C4-C5 25°; C4-C5-C6-C7 179°; C6-C7-C8-C9 180° | 3.10 |

S/C=C/C=C\C=C/c1ccco1:

| conformer | shape | ΔE (kcal/mol) |
| --- | --- | --- |
| 1 | H13-S1-C2-C3 0°; C2-C3-C4-C5 180°; C4-C5-C6-C7 180°; C6-C7-C8-C9 -180° | 0.00 |
| 2 | H13-S1-C2-C3 -179°; C2-C3-C4-C5 179°; C4-C5-C6-C7 -180°; C6-C7-C8-C9 -180° | 0.28 |
| 3 | H13-S1-C2-C3 0°; C2-C3-C4-C5 179°; C4-C5-C6-C7 171°; C6-C7-C8-C9 -23° | 0.80 |
| 4 | H13-S1-C2-C3 176°; C2-C3-C4-C5 179°; C4-C5-C6-C7 171°; C6-C7-C8-C9 -22° | 1.10 |
| 5 | H13-S1-C2-C3 -3°; C2-C3-C4-C5 -38°; C4-C5-C6-C7 171°; C6-C7-C8-C9 178° | 3.05 |

S/C=C/C=C\C=C\c1ccco1:

| conformer | shape | ΔE (kcal/mol) |
| --- | --- | --- |
| 1 | H13-S1-C2-C3 0°; C2-C3-C4-C5 180°; C4-C5-C6-C7 -180°; C6-C7-C8-C9 179° | 0.00 |
| 2 | H13-S1-C2-C3 179°; C2-C3-C4-C5 180°; C4-C5-C6-C7 -180°; C6-C7-C8-C9 -180° | 0.33 |
| 3 | H13-S1-C2-C3 0°; C2-C3-C4-C5 -180°; C4-C5-C6-C7 180°; C6-C7-C8-C9 0° | 1.35 |
| 4 | H13-S1-C2-C3 179°; C2-C3-C4-C5 -180°; C4-C5-C6-C7 180°; C6-C7-C8-C9 0° | 1.59 |
| 5 | H13-S1-C2-C3 -3°; C2-C3-C4-C5 -38°; C4-C5-C6-C7 174°; C6-C7-C8-C9 -180° | 3.24 |

CC(C)C[C@](C)(CC(F)F)c1c(C#N)nnnc1N(C)C:

| conformer | shape | ΔE (kcal/mol) |
| --- | --- | --- |
| 1 | C1-C2-C4-C5 78°; C2-C4-C5-C6 -179°; C4-C5-C7-C8 168°; C5-C7-C8-F9 -88°; C4-C5-C11-C12 -64° | 0.00 |
| 2 | C1-C2-C4-C5 176°; C2-C4-C5-C6 -49°; C4-C5-C7-C8 -178°; C5-C7-C8-F9 66°; C4-C5-C11-C12 53° | 0.05 |
| 3 | C1-C2-C4-C5 61°; C2-C4-C5-C6 -84°; C4-C5-C7-C8 175°; C5-C7-C8-F9 59°; C4-C5-C11-C12 -118° | 0.45 |
| 4 | C1-C2-C4-C5 179°; C2-C4-C5-C6 -50°; C4-C5-C7-C8 -171°; C5-C7-C8-F9 -72°; C4-C5-C11-C12 -123° | 1.66 |
| 5 | C1-C2-C4-C5 179°; C2-C4-C5-C6 -47°; C4-C5-C7-C8 -64°; C5-C7-C8-F9 -70°; C4-C5-C11-C12 21° | 2.28 |